## Electron affinities of radicals (calculated, gas phase, 298.15 K, from a machine-learned potential, ±0.5 kcal/mol)

| radical | anion | electron affinity (kcal/mol) |
| --- | --- | --- |
| [CH2]C(=O)CC(C)C1CC1 | [CH2-]C(=O)CC(C)C1CC1 | 44.4 |
| CC(=O)[CH]C(C)C1CC1 | CC(=O)[CH-]C(C)C1CC1 | 42.0 |
| [CH2]C(=O)CC(C)N(C)C | [CH2-]C(=O)CC(C)N(C)C | 45.1 |
| CC(=O)[CH]C(C)N(C)C | CC(=O)[CH-]C(C)N(C)C | 44.7 |
| [CH2]C(=O)CC(C)[N+](=O)[O-] | [CH2-]C(=O)CC(C)[N+](=O)[O-] | 55.7 |
| CC(=O)[CH]C(C)[N+](=O)[O-] | CC(=O)[CH-]C(C)[N+](=O)[O-] | 57.3 |
| [CH2]C(=O)NC(C)C | [CH2-]C(=O)NC(C)C | 35.1 |
| CC(=O)[N]C(C)C | CC(=O)[N-]C(C)C | 61.4 |
| [CH2]C(=O)NC(C)CCO | [CH2-]C(=O)NC(C)CCO | 47.1 |
| CC(=O)[N]C(C)CCO | CC(=O)[N-]C(C)CCO | 71.8 |
| [CH2]C(=O)NC(C)CF | [CH2-]C(=O)NC(C)CF | 39.6 |
| CC(=O)[N]C(C)CF | CC(=O)[N-]C(C)CF | 68.2 |